# Conformers of O=C(CNCc1cccnc1)c1cncnn1, computed (isolated molecules, atoms numbered as in the SMILES, hydrogens last, from a machine-learned potential, ±0.4 kJ/mol)

conformer,shape,energy above the lowest (kJ/mol)
1,O1-C2-C3-N4 -35°; C2-C3-N4-C5 -82°; C3-N4-C5-C6 54°; N4-C5-C6-C7 80°; O1-C2-C12-C13 7°,0.00
2,O1-C2-C3-N4 -45°; C2-C3-N4-C5 -84°; C3-N4-C5-C6 47°; N4-C5-C6-C7 -106°; O1-C2-C12-C13 11°,1.69
3,O1-C2-C3-N4 -9°; C2-C3-N4-C5 -73°; C3-N4-C5-C6 -72°; N4-C5-C6-C7 -46°; O1-C2-C12-C13 2°,1.72
4,O1-C2-C3-N4 14°; C2-C3-N4-C5 -163°; C3-N4-C5-C6 -179°; N4-C5-C6-C7 45°; O1-C2-C12-C13 0°,4.86
5,O1-C2-C3-N4 -10°; C2-C3-N4-C5 -73°; C3-N4-C5-C6 171°; N4-C5-C6-C7 -95°; O1-C2-C12-C13 -1°,4.94